Conformers of CCN(C)C(=O)Cc1cccs1, calculated (gas phase, atoms numbered as in the SMILES, hydrogens last, machine-learned potential, ±0.4 kJ/mol)

| conformer | shape | energy above the lowest (kJ/mol) |
| --- | --- | --- |
| 1 | C1-C2-N3-C4 -68°; C2-N3-C5-O6 -168°; N3-C5-C7-C8 -79°; C5-C7-C8-C9 -44° | 0.0 |
| 2 | C1-C2-N3-C4 87°; C2-N3-C5-O6 -176°; N3-C5-C7-C8 -84°; C5-C7-C8-C9 -36° | 2.9 |
| 3 | C1-C2-N3-C4 -94°; C2-N3-C5-O6 -2°; N3-C5-C7-C8 -68°; C5-C7-C8-C9 -31° | 3.4 |
| 4 | C1-C2-N3-C4 -78°; C2-N3-C5-O6 4°; N3-C5-C7-C8 -75°; C5-C7-C8-C9 -31° | 3.6 |
| 5 | C1-C2-N3-C4 -91°; C2-N3-C5-O6 1°; N3-C5-C7-C8 -73°; C5-C7-C8-C9 133° | 4.8 |